**Calculated enthalpies of isomers (gas phase, 298.15 K, ±3 kJ/mol)**

C6H6N2O3S

isomer	enthalpy above the lowest of these (kJ/mol)
O=C(O)NC(=O)Nc1cccs1	0.0
NC(=O)N(C(=O)O)c1cccs1	13.2
COC(=O)c1nc(C(N)=O)cs1	66.9
C[S@@](=O)[C@H]1C(=O)NC(=O)[C@@H]1C#N	164.4
NS(=O)(=O)c1cc(C=O)ccn1	197.9
CS(=O)(=O)c1ncc(C=O)cn1	252.0
COC(=O)c1nc(/C=N\O)cs1	289.0
CC(=O)Nc1cscc1[N+](=O)[O-]	359.6

C11H16N2O3

isomer	enthalpy above the lowest of these (kJ/mol)
CCOc1cc(CN)cc(C(=O)NCO)c1	0.0
COC[C@@H](N)C(=O)NCOc1ccccc1	49.9
COC[C@@H](CN)Cc1ccc([N+](=O)[O-])cc1	315.6
N#CC1([C@@H](O)[C@@H]2CCCC[C@H]2[N+](=O)[O-])CC1	327.5